Calculated bond dissociation enthalpies (gas phase, 298.15 K, some bonds left out, ±2 kJ/mol)

**NC(=O)C1CCCC(Cc2ccccc2)O1**

bond: radicals formed, bond dissociation enthalpy (kJ/mol)
N-H: [NH]C(=O)C1CCCC(Cc2ccccc2)O1 + hydrogen atom ([H]), 485
C-H: NC(=O)C1CCCC(Cc2cc[c]cc2)O1 + hydrogen atom ([H]), 473
C-H: NC(=O)C1CCCC(Cc2[c]cccc2)O1 + hydrogen atom ([H]), 471
C-H: NC(=O)C1CCCC(Cc2c[c]ccc2)O1 + hydrogen atom ([H]), 471
C-C: [CH2]C1CCCC(C(N)=O)O1 + phenyl radical ([c]1ccccc1), 438
C-N: amino radical ([NH2]) + O=[C]C1CCCC(Cc2ccccc2)O1, 429
C-H: NC(=O)C1[CH]CCC(Cc2ccccc2)O1 + hydrogen atom ([H]), 421
C-H: NC(=O)C1CC[CH]C(Cc2ccccc2)O1 + hydrogen atom ([H]), 421
C-H: NC(=O)C1C[CH]CC(Cc2ccccc2)O1 + hydrogen atom ([H]), 415
C-H: NC(=O)C1CCC[C](Cc2ccccc2)O1 + hydrogen atom ([H]), 402
C-H: NC(=O)C1CCCC([CH]c2ccccc2)O1 + hydrogen atom ([H]), 381
C-H: NC(=O)[C]1CCCC(Cc2ccccc2)O1 + hydrogen atom ([H]), 371
C-C: N[C]=O + [CH]1CCCC(Cc2ccccc2)O1, 364
C-C: NC(=O)C1CCC[CH]O1 + benzyl radical ([CH2]c1ccccc1), 325

**NC(=O)C1CCCC(Cl)O1**

N-H: [NH]C(=O)C1CCCC(Cl)O1 + hydrogen atom ([H]), 486
C-N: amino radical ([NH2]) + O=[C]C1CCCC(Cl)O1, 428
C-H: NC(=O)C1[CH]CCC(Cl)O1 + hydrogen atom ([H]), 420
C-H: NC(=O)C1C[CH]CC(Cl)O1 + hydrogen atom ([H]), 418
C-H: NC(=O)C1CCC[C](Cl)O1 + hydrogen atom ([H]), 405
C-H: NC(=O)[C]1CCCC(Cl)O1 + hydrogen atom ([H]), 378
C-C: N[C]=O + ClC1CCC[CH]O1, 365
C-Cl: NC(=O)C1CCC[CH]O1 + chlorine atom ([Cl]), 355

**NC(=O)C1CCCC(N)O1**

N-H: [NH]C(=O)C1CCCC(N)O1 + hydrogen atom ([H]), 485
N-H: [NH]C1CCCC(C(N)=O)O1 + hydrogen atom ([H]), 432
C-N: amino radical ([NH2]) + NC1CCCC([C]=O)O1, 427
C-H: NC(=O)C1CC[CH]C(N)O1 + hydrogen atom ([H]), 422
C-H: NC(=O)C1[CH]CCC(N)O1 + hydrogen atom ([H]), 421
C-H: NC(=O)C1C[CH]CC(N)O1 + hydrogen atom ([H]), 415
C-H: N[C]1CCCC(C(N)=O)O1 + hydrogen atom ([H]), 395
C-N: NC(=O)C1CCC[CH]O1 + amino radical ([NH2]), 380
C-H: NC(=O)[C]1CCCC(N)O1 + hydrogen atom ([H]), 371
C-C: N[C]=O + NC1CCC[CH]O1, 361